# Enthalpies of homolysis (calculated, gas phase, 298.15 K, some bonds left out, from a machine-learned potential, ±0.5 kcal/mol)

## CCOC1CCC1OC(F)(F)F

bond	radicals formed	enthalpy of homolysis (kcal/mol)
C-O	ethyl radical ([CH2]C) + [O]C1CCC1OC(F)(F)F	86.2
C-C	methyl radical ([CH3]) + [CH2]OC1CCC1OC(F)(F)F	88.9
C-O	CC[O] + FC(F)(F)OC1[CH]CC1	90.5
C-H	C[CH]OC1CCC1OC(F)(F)F + hydrogen atom ([H])	95.7
C-H	CCO[C]1CCC1OC(F)(F)F + hydrogen atom ([H])	96.2
C-H	CCOC1CC[C]1OC(F)(F)F + hydrogen atom ([H])	101.3
C-H	CCOC1C[CH]C1OC(F)(F)F + hydrogen atom ([H])	102.0
C-H	CCOC1[CH]CC1OC(F)(F)F + hydrogen atom ([H])	102.2
C-H	[CH2]COC1CCC1OC(F)(F)F + hydrogen atom ([H])	102.6
C-O	CCOC1[CH]CC1 + [O]C(F)(F)F	103.8
C-F	CCOC1CCC1O[C](F)F + fluorine atom ([F])	128.2

## OCc1c[nH]c2cc(Cc3ccccc3)ccc12

bond	radicals formed	enthalpy of homolysis (kcal/mol)
C-O	hydroxyl radical ([OH]) + [CH2]c1c[nH]c2cc(Cc3ccccc3)ccc12	81.5
C-H	OCc1c[nH]c2cc([CH]c3ccccc3)ccc12 + hydrogen atom ([H])	82.6
C-H	O[CH]c1c[nH]c2cc(Cc3ccccc3)ccc12 + hydrogen atom ([H])	85.6
C-C	[CH2]c1ccc2c(CO)c[nH]c2c1 + phenyl radical ([c]1ccccc1)	89.9
C-C	OCc1c[nH]c2c[c]ccc12 + benzyl radical ([CH2]c1ccccc1)	90.8
N-H	OCC1=C[N]c2cc(Cc3ccccc3)ccc21 + hydrogen atom ([H])	91.4
O-H	[O]Cc1c[nH]c2cc(Cc3ccccc3)ccc12 + hydrogen atom ([H])	105.7
C-C	[CH2]O + [c]1c[nH]c2cc(Cc3ccccc3)ccc12	107.0
C-H	OCc1c[nH]c2cc(Cc3c[c]ccc3)ccc12 + hydrogen atom ([H])	112.4
C-H	OCc1c[nH]c2cc(Cc3[c]cccc3)ccc12 + hydrogen atom ([H])	112.5
C-H	OCc1c[nH]c2cc(Cc3cc[c]cc3)ccc12 + hydrogen atom ([H])	112.8
C-H	OCc1c[nH]c2cc(Cc3ccccc3)[c]cc12 + hydrogen atom ([H])	113.1
C-H	OCc1c[nH]c2[c]c(Cc3ccccc3)ccc12 + hydrogen atom ([H])	113.4
C-H	OCc1c[nH]c2cc(Cc3ccccc3)c[c]c12 + hydrogen atom ([H])	113.6
C-H	OCc1[c][nH]c2cc(Cc3ccccc3)ccc12 + hydrogen atom ([H])	119.2

## CCC1CC(=O)N(C(C)C)C1

bond	radicals formed	enthalpy of homolysis (kcal/mol)
C-C	C[CH]N1CC(CC)CC1=O + methyl radical ([CH3])	82.9
C-C	ethyl radical ([CH2]C) + CC(C)N1C[CH]CC1=O	87.2
C-C	methyl radical ([CH3]) + [CH2]C1CC(=O)N(C(C)C)C1	89.7
C-H	CCC1[CH]N(C(C)C)C(=O)C1 + hydrogen atom ([H])	92.3
C-N	CCC1C[N]C(=O)C1 + isopropyl radical (C[CH]C)	94.1
C-H	CCC1CC(=O)N([C](C)C)C1 + hydrogen atom ([H])	94.8
C-H	CCC1[CH]C(=O)N(C(C)C)C1 + hydrogen atom ([H])	95.4
C-H	CC[C]1CC(=O)N(C(C)C)C1 + hydrogen atom ([H])	96.6
C-H	C[CH]C1CC(=O)N(C(C)C)C1 + hydrogen atom ([H])	99.0
C-H	[CH2]CC1CC(=O)N(C(C)C)C1 + hydrogen atom ([H])	101.4
C-H	[CH2]C(C)N1CC(CC)CC1=O + hydrogen atom ([H])	101.9